Isomers, calculated (isolated molecules, 298.15 K)

**C8H11BrFN (±0.009 eV)**

| isomer | relative enthalpy (eV) |
| --- | --- |
| C[C@H]1CCC[C@](Br)(C#N)[C@@H]1F | 0.000 |
| C[C@H]1CCC[C@](Br)(C#N)[C@H]1F | 0.003 |
| C[C@H]1CCC[C@@](Br)(C#N)[C@H]1F | 0.022 |
| C[C@H]1CCC[C@@](Br)(C#N)[C@@H]1F | 0.038 |

**C6H15NO2 (±0.008 eV)**

| isomer | relative enthalpy (eV) |
| --- | --- |
| CCC[C@H](O)[C@H](O)CN | 0.000 |
| CCC[C@H](O)[C@@H](O)CN | 0.036 |

**C7H15N5O5S2 (±0.013 eV)**

| isomer | relative enthalpy (eV) |
| --- | --- |
| C[C@H](CS(N)(=O)=O)[C@@](C)(CS(N)(=O)=O)c1nnon1 | 0.000 |
| C[C@H](CS(N)(=O)=O)[C@](C)(CS(N)(=O)=O)c1nnon1 | 0.085 |

**C11H13NS2 (±0.03 eV)**

| isomer | relative enthalpy (eV) |
| --- | --- |
| Cc1ccc(CSSCCC#N)cc1 | 0.000 |
| N#CCCSSCCc1ccccc1 | 0.165 |
| C=C[C@H]1CC[C@H]2Sc3sncc3[C@H]2C1 | 0.768 |
| C=C[C@H](SC)S/C=C/c1ccncc1 | 1.596 |
| C=C[C@H](S/C=C\SC)c1ccncc1 | 1.682 |

**C13H16N2O3S (±0.04 eV)**

| isomer | relative enthalpy (eV) |
| --- | --- |
| COC(=O)c1cc(CN[C@]2(C=O)CCCS2)ccn1 | 0.000 |
| C=Cc1c(C(=O)O)cnnc1C[C@H]1CS[C@@H]1CCO | 1.453 |
| O=S(=O)(c1ccccc1/C=N/O)[C@H]1[C@H]2CCNC[C@H]21 | 2.862 |

**C18H30BrNO3 (±0.014 eV)**

| isomer | relative enthalpy (eV) |
| --- | --- |
| C=C[C@H]1C[C@H](C[C@H](O)Br)[C@@H]([C@H](CO)C(=O)NC2CCCCC2)C1 | 0.000 |
| C=C[C@H]1C[C@H](C[C@H](O)Br)[C@H]([C@H](CO)C(=O)NC2CCCCC2)C1 | 0.039 |
| C=C[C@H]1C[C@H](C[C@H](O)Br)[C@H]([C@@H](CO)C(=O)NC2CCCCC2)C1 | 0.087 |
| C=C[C@H]1C[C@H](C[C@@H](O)Br)[C@H]([C@H](CO)C(=O)NC2CCCCC2)C1 | 0.135 |

**C7H11NO (±0.008 eV)**

| isomer | relative enthalpy (eV) |
| --- | --- |
| N#C[C@H]1CC[C@H](CO)C1 | 0.000 |
| N#C[C@H]1CC[C@@H](CO)C1 | 0.046 |

**C7H8N2O2S (±0.01 eV)**

| isomer | relative enthalpy (eV) |
| --- | --- |
| O/N=C\[C@H]1CCc2ocnc2S1 | 0.000 |
| O/N=C/[C@H]1CCc2ocnc2S1 | 0.014 |